Relaxed molecules, calculated positions (Å). Atoms in the order of the SMILES, hydrogens last

# C=C(C)COCOC[C@@H]1CO1

25
C=C(C)COCOC[C@@H]1CO1
C 0.587 1.694 -1.876
C 1.112 1.644 -0.652
C 2.567 1.868 -0.371
C 0.293 1.343 0.564
O -1.064 1.130 0.221
C -1.817 0.644 1.294
O -1.428 -0.627 1.722
C -1.638 -1.652 0.763
C -0.478 -1.829 -0.171
C -0.087 -3.170 -0.602
O 0.665 -2.477 0.395
H 1.212 1.904 -2.733
H -0.467 1.532 -2.037
H 3.116 2.059 -1.289
H 2.707 2.719 0.298
H 3.005 0.997 0.119
H 0.700 0.454 1.059
H 0.367 2.174 1.278
H -2.850 0.633 0.938
H -1.714 1.287 2.171
H -2.547 -1.443 0.187
H -1.777 -2.572 1.328
H -0.237 -0.992 -0.813
H 0.415 -3.297 -1.551
H -0.643 -4.026 -0.237

# C=CO[C@@H](/C=C/Oc1ccccc1)CC#N

C4 [C@@H]: H20, C5, C14 clockwise seen from O3
C5=C6 E: C4 and O7 on opposite sides

29
C=CO[C@@H](/C=C/Oc1ccccc1)CC#N
C -0.719 4.670 0.990
C -1.647 3.920 1.585
O -1.915 2.602 1.401
C -1.127 1.903 0.448
C -1.230 0.447 0.740
C -0.155 -0.334 0.716
O -0.235 -1.668 0.966
C 0.664 -2.471 0.296
C 1.164 -2.141 -0.957
C 2.047 -3.021 -1.580
C 2.409 -4.213 -0.968
C 1.885 -4.532 0.282
C 1.014 -3.662 0.921
C -1.659 2.220 -0.963
C -0.778 1.635 -1.969
N -0.038 1.149 -2.713
H -0.641 5.704 1.283
H -0.035 4.308 0.238
H -2.313 4.328 2.330
H -0.085 2.223 0.521
H -2.214 0.029 0.904
H 0.844 0.045 0.526
H 0.860 -1.230 -1.455
H 2.437 -2.770 -2.557
H 3.090 -4.892 -1.461
H 2.161 -5.459 0.765
H 0.598 -3.886 1.893
H -1.720 3.297 -1.116
H -2.659 1.802 -1.070

# CCCNC(=O)CO[N+](=O)[O-]

21
CCCNC(=O)CO[N+](=O)[O-]
C -0.350 0.680 -2.154
C -1.304 -0.425 -1.723
C -1.762 -0.276 -0.279
N -0.663 -0.386 0.664
C -0.153 0.683 1.311
O -0.582 1.819 1.237
C 1.024 0.393 2.228
O 1.663 -0.867 1.984
N 2.477 -0.855 0.822
O 2.937 -1.931 0.577
O 2.600 0.193 0.246
H 0.548 0.691 -1.536
H -0.825 1.657 -2.062
H -0.040 0.545 -3.189
H -2.192 -0.423 -2.358
H -0.831 -1.401 -1.851
H -2.206 0.705 -0.119
H -2.507 -1.033 -0.032
H -0.235 -1.282 0.820
H 0.669 0.297 3.251
H 1.730 1.213 2.159

# CO[C@@H]1CC[C@@H](O)C1=O

C6 [C@@H]: H18, O7, C8 clockwise seen from C5

19
CO[C@@H]1CC[C@@H](O)C1=O
C -2.700 0.094 0.817
O -1.366 0.407 1.190
C -0.409 -0.366 0.512
C 0.963 -0.225 1.171
C 1.965 -0.284 0.009
C 1.275 0.557 -1.056
O 1.770 0.406 -2.355
C -0.165 0.109 -0.925
O -0.945 0.072 -1.847
H -3.344 0.731 1.416
H -2.919 -0.955 1.035
H -2.875 0.282 -0.241
H -0.726 -1.417 0.466
H 1.139 -0.982 1.930
H 0.999 0.752 1.653
H 2.076 -1.303 -0.365
H 2.949 0.091 0.275
H 1.309 1.611 -0.741
H 1.004 0.421 -2.942